# Geometry (computed, gas phase, Å, at the energy minimum)

## O=C(O)[C@@H]1Cc2nnccc2N[C@@H]1NC[C@H]1CCCCCO1, C15H22N4O3

Rotational constants (GHz): 0.416, 0.217, 0.170

44
O=C(O)[C@@H]1Cc2nnccc2N[C@@H]1NC[C@H]1CCCCCO1
H -1.801 -2.457 -1.966
H 0.998 -1.760 -0.652
H 0.490 -3.378 -1.114
C -0.890 3.219 -1.739
H -0.372 0.200 0.552
H 0.467 -2.652 3.782
H -1.248 -3.140 2.244
C 1.534 -2.147 1.967
H 2.432 -2.409 2.527
C 1.164 3.655 1.827
C -0.122 3.329 -0.454
O 1.037 2.652 -3.704
H 1.021 1.532 2.165
H -0.568 4.002 -2.421
C 0.480 -2.654 -0.294
C 0.682 1.630 -2.904
C 0.789 2.359 1.507
C 0.117 2.164 0.308
O -1.137 -1.437 1.104
N 0.932 4.722 1.062
C -1.096 0.756 -1.329
H 0.761 -4.074 1.327
N 0.282 4.537 -0.088
N -0.265 0.932 -0.139
H 1.757 -1.205 1.459
H 1.690 3.864 2.748
H -1.953 3.374 -1.540
N -1.011 -0.556 -1.905
H -1.388 1.720 -3.205
H -2.656 -1.337 -0.917
O 1.409 0.688 -2.713
H -1.529 -3.227 0.198
C -0.975 -2.305 -0.020
C 0.392 -1.931 2.964
C 1.266 -3.205 0.895
H 2.223 -3.567 0.517
H -1.742 -1.642 3.027
H -0.058 -0.757 -2.171
C -0.997 -2.083 2.364
C -1.662 -1.662 -1.229
H -2.152 0.916 -1.077
C -0.716 1.828 -2.352
H 0.489 -0.942 3.415
H 1.924 2.449 -4.027

## O=C(O)[C@@H]1Cc2nnccc2N[C@H]1NC[C@@H]1CCCCCO1, C15H22N4O3

Rotational constants (GHz): 0.380, 0.179, 0.133

44
O=C(O)[C@@H]1Cc2nnccc2N[C@H]1NC[C@@H]1CCCCCO1
H -1.356 0.647 0.233
H -4.112 -2.709 1.447
C 3.227 1.715 1.887
C -1.465 -2.620 0.310
N 3.287 2.440 -2.946
H -2.946 -4.081 -0.165
N 2.938 2.109 -4.190
C 1.687 0.900 -2.015
H -0.696 -3.272 -0.103
H 1.750 0.956 -5.377
O -1.112 -1.297 -0.080
H -2.745 -1.006 2.357
C -2.771 -0.336 1.492
N 1.139 0.328 -0.905
H 4.211 2.567 -0.582
H -3.720 -0.351 -0.449
C 2.696 1.881 -1.900
C 1.393 0.837 0.435
H 2.696 2.911 3.216
C 3.149 2.329 -0.539
H 0.573 -0.200 -3.503
H -0.476 0.742 2.507
H -4.913 -2.560 -0.101
C -3.998 -2.306 0.436
H -2.816 -2.757 -1.312
H -0.390 -1.004 2.606
C -0.297 -0.161 1.919
N 1.079 -0.141 1.447
C 1.332 0.546 -3.310
C 2.865 1.245 0.505
H 0.786 1.725 0.646
C -1.390 -0.253 0.852
O 4.175 1.342 2.523
H -1.437 -2.725 1.399
H -4.832 -0.397 0.905
H 3.477 0.364 0.306
O 2.373 2.660 2.341
H 1.369 -1.058 1.135
H 0.361 -0.309 -1.005
C -2.825 -2.999 -0.247
C -3.881 -0.786 0.541
H -2.995 0.657 1.887
H 2.621 3.244 -0.257
C 1.989 1.188 -4.348

## CSc1cccc(NC(=O)CC=O)c1, C10H11NO2S

Rotational constants (GHz): 1.174, 0.326, 0.256

25
CSc1cccc(NC(=O)CC=O)c1
H 2.605 -3.134 -0.482
C -0.346 -2.251 0.923
S -1.603 -3.012 1.888
H 1.487 1.244 -1.189
C 0.026 3.262 -1.120
H 0.772 -4.090 0.870
H 1.425 4.607 -2.141
H -0.762 3.458 -1.854
O 2.247 2.793 -1.976
H -1.221 -0.277 0.789
C 0.738 -3.054 0.560
N 0.664 0.947 -0.680
C 0.643 -0.389 -0.239
C 1.766 -2.514 -0.199
H -3.179 -1.334 1.163
C -0.275 1.905 -0.495
H 2.530 -0.768 -1.194
C -0.399 -0.916 0.525
H -3.594 -2.106 2.704
H -0.132 4.016 -0.345
O -1.325 1.767 0.108
C 1.727 -1.187 -0.602
H -2.344 -0.849 2.662
C -2.785 -1.680 2.116
C 1.335 3.566 -1.792

## C=CO[C@@H](Br)/C=C\C(=O)OC, C7H9BrO3

Rotational constants (GHz): 1.270, 0.420, 0.381

20
C=CO[C@@H](Br)/C=C\C(=O)OC
H -2.735 1.278 -0.861
O 3.081 0.056 0.250
C -0.161 -1.199 1.118
Br -1.857 0.871 1.943
C -3.385 0.460 -1.127
O -2.270 -1.253 0.170
H 3.469 1.079 -1.514
H -0.505 -2.039 1.708
O 1.141 1.002 -0.366
C 1.742 0.132 0.217
H -4.210 0.659 -1.792
H 4.808 0.903 -0.345
C 3.750 1.102 -0.464
H -3.925 -1.578 -0.917
C -1.254 -0.387 0.526
H -0.937 0.257 -0.286
H 3.489 2.070 -0.046
H 1.853 -1.649 1.465
C -3.245 -0.779 -0.666
C 1.151 -0.984 0.985

## CS(=O)(=O)[C@@H](N)C(=O)NCCc1ccccc1, C11H16N2O3S

Rotational constants (GHz): 0.626, 0.361, 0.286

33
CS(=O)(=O)[C@@H](N)C(=O)NCCc1ccccc1
H -1.521 2.648 3.149
C -1.062 -0.469 1.894
N 0.987 0.168 -3.696
H 2.125 0.570 2.294
H 0.641 0.964 -4.213
C 1.091 -1.726 1.372
C 0.331 -0.522 1.867
H -2.807 0.690 2.344
H 2.052 -1.396 0.981
H 1.088 -3.301 -0.073
H -0.702 -0.994 -3.271
H 0.074 1.218 -0.088
C 0.717 -1.102 -1.646
H -0.776 2.685 -0.653
O -2.156 0.233 -1.424
C 1.043 0.592 2.318
H -0.467 -3.083 0.712
C 0.022 -0.336 -2.779
H -1.092 -1.585 -0.906
N -0.107 -1.787 -0.834
C -1.726 0.666 2.349
C -1.005 1.766 2.798
C -0.151 1.845 -0.947
H 0.957 2.574 3.132
H 1.859 0.365 -3.224
S -1.102 0.931 -2.116
O 1.931 -1.074 -1.531
H -1.647 -1.311 1.547
H 1.302 -2.397 2.209
C 0.388 -2.553 0.297
C 0.386 1.724 2.786
H 0.753 2.199 -1.437
O -1.426 1.801 -3.211

## C#CCC(=S)C(=C)C, C7H8S

Rotational constants (GHz): 2.185, 1.395, 0.962

16
C#CCC(=S)C(=C)C
H -1.323 0.975 1.948
H 1.834 -0.365 2.321
H 1.140 0.454 -2.397
C -0.822 0.835 1.000
C 0.406 0.552 -1.601
C 0.802 -0.653 2.131
H 0.801 -1.732 1.984
H -2.819 -0.932 -2.741
H 0.197 -0.413 3.002
C -1.905 -0.503 -2.413
H 0.277 1.616 -1.395
C -0.866 -0.019 -2.044
C 0.958 -0.142 -0.364
C 0.265 0.048 0.919
H -1.246 1.336 0.144
S 2.302 -1.055 -0.494